**Effects of one substituent, calculated (gas phase, 298.15 K, ±0.5 kcal/mol)**

Bond dissociation enthalpy

| substituent | molecule | product | bond dissociation enthalpy (kcal/mol) |
| --- | --- | --- | --- |
| trifluoromethyl | CN(CC#N)C(=O)CC(F)(F)F | C[N]C(=O)CC(F)(F)F + [CH2]C#N | 78.9 |
| benzyl | CN(CC#N)C(=O)CCc1ccccc1 | C[N]C(=O)CCc1ccccc1 + [CH2]C#N | 79.2 |
| isopropyl | CC(C)CC(=O)N(C)CC#N | C[N]C(=O)CC(C)C + [CH2]C#N | 80.0 |
| aminomethyl | CN(CC#N)C(=O)CCN | C[N]C(=O)CCN + [CH2]C#N | 80.6 |
| acetyl | CC(=O)CC(=O)N(C)CC#N | C[N]C(=O)CC(C)=O + [CH2]C#N | 81.0 |

| substituent | molecule | product | bond dissociation enthalpy (kcal/mol) |
| --- | --- | --- | --- |
| cyclobutyl | COC(=O)CC(=N)OCC1CCC1 | COC(=O)CC(=[N])OCC1CCC1 + [H] | 99.1 |
| H | COC(=N)CC(=O)OC | COC(=[N])CC(=O)OC + [H] | 99.9 |
| chloromethyl | COC(=O)CC(=N)OCCCl | COC(=O)CC(=[N])OCCCl + [H] | 99.9 |
| ethynyl | C#CCOC(=N)CC(=O)OC | C#CCOC(=[N])CC(=O)OC + [H] | 100.5 |
| chloro | COC(=O)CC(=N)OCCl | COC(=O)CC(=[N])OCCl + [H] | 100.9 |

Imine formation with methylamine with CN

| substituent | molecule | product | reaction enthalpy (kcal/mol) |
| --- | --- | --- | --- |
| fluoro | O=C(CCc1ccccc1)c1cccc(F)c1 | CN=C(CCc1ccccc1)c1cccc(F)c1 + O | -0.8 |
| methoxy | COc1cccc(C(=O)CCc2ccccc2)c1 | CN=C(CCc1ccccc1)c1cccc(OC)c1 + O | -0.2 |
| mercapto | O=C(CCc1ccccc1)c1cccc(S)c1 | CN=C(CCc1ccccc1)c1cccc(S)c1 + O | 0.2 |
| vinyl | C=Cc1cccc(C(=O)CCc2ccccc2)c1 | C=Cc1cccc(C(CCc2ccccc2)=NC)c1 + O | 0.2 |
| amino | Nc1cccc(C(=O)CCc2ccccc2)c1 | CN=C(CCc1ccccc1)c1cccc(N)c1 + O | 0.4 |